Computed positions (Å), relaxed molecules. Atoms in the order of the SMILES, hydrogens last

OB(O)[C@@H]1C[C@@H]1/C=C\F:

O1: at (-2.203, 0.869, -2.009)
B2: at (-1.375, 0.296, -1.090)
O3: at (-1.856, -0.766, -0.375)
C4: at (0.061, 0.879, -0.950)
C5: at (1.251, -0.067, -0.904)
C6: at (0.908, 0.725, 0.309)
C7: at (0.351, 0.091, 1.526)
C8: at (0.699, -1.086, 2.037)
F9: at (1.633, -1.873, 1.483)
H10: at (-3.057, 0.430, -2.030)
H11: at (-1.250, -1.070, 0.303)
H12: at (0.241, 1.798, -1.492)
H13: at (1.043, -1.127, -0.884)
H14: at (2.133, 0.210, -1.460)
H15: at (1.542, 1.578, 0.514)
H16: at (-0.400, 0.631, 2.090)
H17: at (0.280, -1.518, 2.934)

Bonds of each atom but hydrogen, with their lengths:
O1: B2 1.363, H10 0.960
B2: O1 1.363, O3 1.368, C4 1.556
O3: B2 1.368, H11 0.959
C4: B2 1.556, C5 1.521, C6 1.525, H12 1.082
C5: C4 1.521, C6 1.489, H13 1.080, H14 1.079
C6: C4 1.525, C5 1.489, C7 1.481, H15 1.082
C7: C6 1.481, C8 1.329, H16 1.083
C8: C7 1.329, F9 1.341, H17 1.080
F9: C8 1.341

Angles: O1–B2–O3 118°, O1–B2–C4 118°, O3–B2–C4 125°, B2–C4–C5 119°, B2–C4–C6 123°, C5–C4–C6 59°, C4–C5–C6 61°, C4–C6–C5 61°, C4–C6–C7 121°, C5–C6–C7 122°, C6–C7–C8 127°, C7–C8–F9 123°

C7=C8 Z: C6 and F9 on the same side

C=C(Br)CO/C=C/C1CCC1:

C1: at (4.264, -1.689, 1.210)
C2: at (3.016, -2.014, 1.519)
Br3: at (2.637, -3.435, 2.711)
C4: at (1.768, -1.362, 1.017)
O5: at (2.123, -0.318, 0.141)
C6: at (1.086, 0.385, -0.387)
C7: at (-0.221, 0.200, -0.181)
C8: at (-1.246, 1.063, -0.827)
C9: at (-2.314, 1.755, 0.059)
C10: at (-3.336, 1.526, -1.074)
C11: at (-2.416, 0.405, -1.602)
H12: at (5.104, -2.222, 1.626)
H13: at (4.436, -0.873, 0.526)
H14: at (1.149, -2.102, 0.500)
H15: at (1.191, -0.975, 1.862)
H16: at (1.455, 1.166, -1.037)
H17: at (-0.582, -0.585, 0.471)
H18: at (-0.764, 1.810, -1.461)
H19: at (-2.118, 2.771, 0.392)
H20: at (-2.544, 1.133, 0.926)
H21: at (-4.355, 1.264, -0.800)
H22: at (-3.359, 2.372, -1.760)
H23: at (-2.672, -0.555, -1.154)
H24: at (-2.304, 0.279, -2.676)

Bonds of each atom but hydrogen, with their lengths:
C1: C2 1.326, H12 1.078, H13 1.079
C2: C1 1.326, Br3 1.893, C4 1.495
Br3: C2 1.893
C4: C2 1.495, O5 1.408, H14 1.095, H15 1.094
O5: C4 1.408, C6 1.360
C6: O5 1.360, C7 1.336, H16 1.081
C7: C6 1.336, C8 1.488, H17 1.082
C8: C7 1.488, C9 1.551, C11 1.550, H18 1.092
C9: C8 1.551, C10 1.543, H19 1.087, H20 1.092
C10: C9 1.543, C11 1.543, H21 1.087, H22 1.089
C11: C8 1.550, C10 1.543, H23 1.090, H24 1.087

Angles: C1–C2–Br3 121°, C1–C2–C4 127°, Br3–C2–C4 112°, C2–C4–O5 109°, C4–O5–C6 116°, O5–C6–C7 128°, C6–C7–C8 122°, C7–C8–C9 119°, C7–C8–C11 119°, C9–C8–C11 87°, C8–C9–C10 88°, C9–C10–C11 88°, C8–C11–C10 88°

C6=C7 E: O5 and C8 on opposite sides

CP(C)/C=C\OCS:

C1: at (2.412, 0.026, -0.780)
P2: at (0.578, 0.133, -0.758)
C3: at (0.196, -1.352, -1.766)
C4: at (0.297, -0.574, 0.889)
C5: at (-0.510, -0.219, 1.900)
O6: at (-1.385, 0.802, 2.049)
C7: at (-1.598, 1.713, 0.993)
S8: at (-2.531, 1.037, -0.400)
H9: at (2.765, -0.964, -0.487)
H10: at (2.770, 0.245, -1.787)
H11: at (2.830, 0.767, -0.101)
H12: at (0.697, -2.242, -1.380)
H13: at (0.518, -1.181, -2.794)
H14: at (-0.879, -1.516, -1.763)
H15: at (0.875, -1.467, 1.115)
H16: at (-0.524, -0.814, 2.802)
H17: at (-2.155, 2.532, 1.434)
H18: at (-0.658, 2.072, 0.580)
H19: at (-3.699, 1.002, 0.254)

Bonds of each atom but hydrogen, with their lengths:
C1: P2 1.837, H9 1.091, H10 1.091, H11 1.089
P2: C1 1.837, C3 1.835, C4 1.814
C3: P2 1.835, H12 1.092, H13 1.091, H14 1.087
C4: P2 1.814, C5 1.341, H15 1.087
C5: C4 1.341, O6 1.353, H16 1.081
O6: C5 1.353, C7 1.411
C7: O6 1.411, S8 1.808, H17 1.084, H18 1.088
S8: C7 1.808, H19 1.339

Angles: C1–P2–C3 99°, C1–P2–C4 98°, C3–P2–C4 99°, P2–C4–C5 132°, C4–C5–O6 132°, C5–O6–C7 120°, O6–C7–S8 114°

C4=C5 Z: P2 and O6 on the same side

O=[N+]([O-])c1ccc(CC(O)O)cc1:

O1: at (-0.456, 4.436, 0.031)
N2: at (-1.245, 3.526, 0.242)
O3: at (-2.375, 3.671, 0.681)
C4: at (-0.799, 2.158, -0.050)
C5: at (0.486, 1.963, -0.529)
C6: at (0.896, 0.665, -0.806)
C7: at (0.038, -0.418, -0.608)
C8: at (0.514, -1.818, -0.875)
C9: at (1.021, -2.508, 0.388)
O10: at (-0.088, -2.687, 1.232)
O11: at (2.043, -1.799, 1.028)
C12: at (-1.250, -0.182, -0.122)
C13: at (-1.679, 1.107, 0.159)
H14: at (1.135, 2.811, -0.682)
H15: at (1.893, 0.492, -1.186)
H16: at (1.331, -1.803, -1.594)
H17: at (-0.292, -2.425, -1.286)
H18: at (1.469, -3.468, 0.128)
H19: at (0.230, -3.094, 2.042)
H20: at (1.709, -0.918, 1.224)
H21: at (-1.914, -1.017, 0.048)
H22: at (-2.670, 1.308, 0.533)

Bonds of each atom but hydrogen, with their lengths:
O1: N2 1.223
N2: O1 1.223, O3 1.221, C4 1.468
O3: N2 1.221
C4: N2 1.468, C5 1.385, C13 1.387
C5: C4 1.385, C6 1.389, H14 1.079
C6: C5 1.389, C7 1.396, H15 1.081
C7: C6 1.396, C8 1.503, C12 1.397
C8: C7 1.503, C9 1.526, H16 1.088, H17 1.089
C9: C8 1.526, O10 1.405, O11 1.399, H18 1.091
O10: C9 1.405, H19 0.961
O11: C9 1.399, H20 0.962
C12: C7 1.397, C13 1.387, H21 1.080
C13: C4 1.387, C12 1.387, H22 1.078

Angles: O1–N2–O3 125°, O1–N2–C4 118°, O3–N2–C4 118°, N2–C4–C5 119°, N2–C4–C13 119°, C5–C4–C13 122°, C4–C5–C6 118°, C5–C6–C7 121°, C6–C7–C8 120°, C6–C7–C12 119°, C8–C7–C12 121°, C7–C8–C9 112°, C8–C9–O10 107°, C8–C9–O11 113°, O10–C9–O11 111°, C7–C12–C13 121°, C4–C13–C12 119°